Enthalpies of isomers of C8H14BCl3O3 (calculated, isolated molecules, 298.15 K, ±0.2 kcal/mol)

isomer: enthalpy above the lowest of these (kcal/mol)
OB(O)[C@@H](O)[C@H]1[C@H](Cl)CC[C@@H](Cl)C[C@H]1Cl: 5.3
OB(O)[C@@H](O)[C@@H]1[C@@H](Cl)CC[C@H](Cl)C[C@@H]1Cl: 1.7
OB(O)[C@@H](O)[C@@H]1[C@@H](Cl)CC[C@@H](Cl)C[C@@H]1Cl: 0.9
OB(O)[C@@H](O)[C@H]1[C@H](Cl)CC[C@H](Cl)C[C@@H]1Cl: 0.0